Conformers, calculated (gas phase, atoms numbered as in the SMILES, hydrogens last, ±0.004 eV)

**O=C[C@H]1CCCC[C@@]1(Cl)OC(F)(F)F**

{"conformer": "1", "shape": "O1-C2-C3-C4 19°; C7-C8-O10-C11 -46°; C8-O10-C11-F12 -44°; C2 on C3 equatorial; Cl9 on C8 equatorial; O10 on C8 axial", "energy_above_the_lowest_ev": 0.000}
{"conformer": "2", "shape": "O1-C2-C3-C4 13°; C7-C8-O10-C11 -39°; C8-O10-C11-F12 75°; C2 on C3 axial; Cl9 on C8 axial; O10 on C8 equatorial", "energy_above_the_lowest_ev": 0.012}
{"conformer": "3", "shape": "O1-C2-C3-C4 11°; C7-C8-O10-C11 -165°; C8-O10-C11-F12 -157°; C2 on C3 axial; Cl9 on C8 axial; O10 on C8 equatorial", "energy_above_the_lowest_ev": 0.045}
{"conformer": "4", "shape": "O1-C2-C3-C4 29°; C7-C8-O10-C11 175°; C8-O10-C11-F12 177°; C2 on C3 equatorial; Cl9 on C8 equatorial; O10 on C8 axial", "energy_above_the_lowest_ev": 0.097}

**CCc1ncnn1C#Cc1ncc(C(F)(F)F)cn1**

{"conformer": "1", "shape": "C1-C2-C3-N4 101°; C12-C13-C14-F15 -81°", "energy_above_the_lowest_ev": 0.000}
{"conformer": "2", "shape": "C1-C2-C3-N4 -98°; C12-C13-C14-F15 44°", "energy_above_the_lowest_ev": 0.001}
{"conformer": "3", "shape": "C1-C2-C3-N4 -1°; C12-C13-C14-F15 41°", "energy_above_the_lowest_ev": 0.006}
{"conformer": "4", "shape": "C1-C2-C3-N4 4°; C12-C13-C14-F15 164°", "energy_above_the_lowest_ev": 0.007}

**NC/C=C/C(=O)CC1CC1**

{"conformer": "1", "shape": "H11-N1-C2-C3 59°; N1-C2-C3-C4 0°; C3-C4-C5-O6 178°; C4-C5-C7-C8 -178°; C5-C7-C8-C9 159°", "energy_above_the_lowest_ev": 0.000}
{"conformer": "2", "shape": "H11-N1-C2-C3 -174°; N1-C2-C3-C4 5°; C3-C4-C5-O6 4°; C4-C5-C7-C8 -174°; C5-C7-C8-C9 89°", "energy_above_the_lowest_ev": 0.006}
{"conformer": "3", "shape": "H11-N1-C2-C3 59°; N1-C2-C3-C4 0°; C3-C4-C5-O6 1°; C4-C5-C7-C8 -173°; C5-C7-C8-C9 89°", "energy_above_the_lowest_ev": 0.007}
{"conformer": "4", "shape": "H11-N1-C2-C3 -173°; N1-C2-C3-C4 -128°; C3-C4-C5-O6 -177°; C4-C5-C7-C8 78°; C5-C7-C8-C9 77°", "energy_above_the_lowest_ev": 0.010}
{"conformer": "5", "shape": "H11-N1-C2-C3 -69°; N1-C2-C3-C4 -4°; C3-C4-C5-O6 -180°; C4-C5-C7-C8 -176°; C5-C7-C8-C9 88°", "energy_above_the_lowest_ev": 0.019}

**NC/C=C\C(=O)CC1CC1**

{"conformer": "1", "shape": "H11-N1-C2-C3 -64°; N1-C2-C3-C4 81°; C3-C4-C5-O6 -21°; C4-C5-C7-C8 -169°; C5-C7-C8-C9 158°", "energy_above_the_lowest_ev": 0.000}
{"conformer": "2", "shape": "H11-N1-C2-C3 -172°; N1-C2-C3-C4 -170°; C3-C4-C5-O6 -8°; C4-C5-C7-C8 -175°; C5-C7-C8-C9 158°", "energy_above_the_lowest_ev": 0.007}
{"conformer": "3", "shape": "H11-N1-C2-C3 -71°; N1-C2-C3-C4 163°; C3-C4-C5-O6 12°; C4-C5-C7-C8 176°; C5-C7-C8-C9 -87°", "energy_above_the_lowest_ev": 0.007}
{"conformer": "4", "shape": "H11-N1-C2-C3 -171°; N1-C2-C3-C4 -168°; C3-C4-C5-O6 -9°; C4-C5-C7-C8 175°; C5-C7-C8-C9 -89°", "energy_above_the_lowest_ev": 0.008}
{"conformer": "5", "shape": "H11-N1-C2-C3 71°; N1-C2-C3-C4 -159°; C3-C4-C5-O6 -16°; C4-C5-C7-C8 -67°; C5-C7-C8-C9 -76°", "energy_above_the_lowest_ev": 0.015}